Computed conformers of COC(=N)CNC(C)=O (isolated molecules, atoms numbered as in the SMILES, hydrogens last, machine-learned potential, ±0.1 kcal/mol)

| conformer | shape | ΔE (kcal/mol) |
| --- | --- | --- |
| 1 | C1-O2-C3-N4 -1°; O2-C3-C5-N6 172°; C3-C5-N6-C7 102°; C5-N6-C7-C8 179° | 0.00 |
| 2 | C1-O2-C3-N4 -2°; O2-C3-C5-N6 171°; C3-C5-N6-C7 105°; C5-N6-C7-C8 176° | 0.01 |
| 3 | C1-O2-C3-N4 2°; O2-C3-C5-N6 -172°; C3-C5-N6-C7 -106°; C5-N6-C7-C8 -175° | 0.10 |
| 4 | C1-O2-C3-N4 0°; O2-C3-C5-N6 -180°; C3-C5-N6-C7 179°; C5-N6-C7-C8 -180° | 0.47 |
| 5 | C1-O2-C3-N4 0°; O2-C3-C5-N6 -102°; C3-C5-N6-C7 -81°; C5-N6-C7-C8 178° | 0.96 |